## Reaction thermochemistry (calculated, gas phase, 298.15 K, machine-learned potential, ±0.6 kcal/mol)

reaction	heat of reaction (kcal/mol)	Gibbs energy of reaction (kcal/mol)
C=CCNC(=O)O + O (water) ⇌ C=CCN + O=C(O)O	8.8	8.6
C=CCNC(=O)O + ClCl (chlorine) ⇌ C=CC(Cl)NC(=O)O + Cl (hydrogen chloride)	-30.3	-29.4
C=CCNC(=O)O + CN (methylamine) ⇌ C=CCNC(=O)NC + O (water)	-3.7	-2.8
C=CCNC(=O)O + [H][H] (hydrogen) ⇌ CCCNC(=O)O	-31.1	-22.7
C=CCNC(=O)O + O (water) ⇌ CC(O)CNC(=O)O	-14.6	-2.6
C=CCNC(=O)O + Br (hydrogen bromide) ⇌ O=C(O)NCCCBr	-18.8	-7.7
C=CCNC(=O)O + C (methane) ⇌ C=C (ethylene) + CCNC(=O)O	4.1	3.2
C=CCNC(=O)O + C=CC=C (1,3-butadiene) ⇌ O=C(O)NCC1CC=CCC1	-40.8	-25.9
C=CN(C(N)=O)C(=O)O + Br (hydrogen bromide) ⇌ NC(=O)N(CCBr)C(=O)O	-18.3	-8.1
C=CN(C(N)=O)C(=O)O + C=CC=C (1,3-butadiene) ⇌ NC(=O)N(C(=O)O)C1CC=CCC1	-39.3	-24.7
C=CN(C(N)=O)C(=O)O + CN (methylamine) ⇌ C=CN(C(N)=O)C(=O)NC + O (water)	-6.9	-6.6
C=CN(C(N)=O)C(=O)O + BrBr (bromine) ⇌ NC(=O)N(C(=O)O)C(Br)CBr	-26.3	-14.2
C=CN(C(N)=O)C(=O)O + O (water) ⇌ CC(O)N(C(N)=O)C(=O)O	-17.4	-5.6
C=CN(C(N)=O)C(=O)O + Cl (hydrogen chloride) ⇌ NC(=O)N(CCCl)C(=O)O	-16.6	-5.2
C=CN(C(N)=O)C(=O)O + O (water) ⇌ C=CNC(N)=O + O=C(O)O	-0.1	-1.8
C=CN(C(N)=O)C(=O)O + Br (hydrogen bromide) ⇌ CC(Br)N(C(N)=O)C(=O)O	-16.3	-5.8
C=CN(CCl)C(=O)O + O (water) ⇌ CC(O)N(CCl)C(=O)O	-13.7	-2.3
C=CN(CCl)C(=O)O + [H][H] (hydrogen) ⇌ CCN(CCl)C(=O)O	-28.3	-20.4
C=CN(CCl)C(=O)O + Cl (hydrogen chloride) ⇌ O=C(O)N(CCl)CCCl	-12.9	-2.7
C=CN(CCl)C(=O)O + CN (methylamine) ⇌ C=CN(CCl)C(=O)NC + O (water)	-6.1	-5.1
C=CN(CCl)C(=O)O + BrBr (bromine) ⇌ O=C(O)N(CCl)C(Br)CBr	-24.7	-13.2
C=CN(CCl)C(=O)O + O (water) ⇌ C=CN(CO)C(=O)O + Cl (hydrogen chloride)	1.7	2.0
C=CN(CCl)C(=O)O + C=CC=C (1,3-butadiene) ⇌ O=C(O)N(CCl)C1CC=CCC1	-37.4	-22.5
C=CN(CCl)C(=O)O + ClCl (chlorine) ⇌ C=CN(C(=O)O)C(Cl)Cl + Cl (hydrogen chloride)	-22.7	-21.9
C=CN(N)C(=O)O + CN (methylamine) ⇌ C=CN(N)C(=O)NC + O (water)	-8.3	-8.2
C=CN(N)C(=O)O + Br (hydrogen bromide) ⇌ NN(CCBr)C(=O)O	-13.3	-2.5
C=CN(N)C(=O)O + CO (methanol) ⇌ C=CN(N)C(=O)OC + O (water)	-3.8	-3.5
C=CN(N)C(=O)O + Cl (hydrogen chloride) ⇌ NN(CCCl)C(=O)O	-11.2	-0.5
C=CN(N)C(=O)O + BrBr (bromine) ⇌ NN(C(=O)O)C(Br)CBr	-26.8	-16.2
C=CN(N)C(=O)O + Cl (hydrogen chloride) ⇌ CC(Cl)N(N)C(=O)O	-14.7	-4.7
C=CN(N)C(=O)O + Br (hydrogen bromide) ⇌ CC(Br)N(N)C(=O)O	-16.7	-6.6
C=CN(N)C(=O)O + O (water) ⇌ NN(CCO)C(=O)O	-5.8	5.0
C=CNC(=O)O + Br (hydrogen bromide) ⇌ CC(Br)NC(=O)O	-16.6	-6.0
C=CNC(=O)O + [H][H] (hydrogen) ⇌ CCNC(=O)O	-27.2	-19.0
C=CNC(=O)O + O (water) ⇌ C=CN + O=C(O)O	7.3	6.7
C=CNC(=O)O + CO (methanol) ⇌ C=CNC(=O)OC + O (water)	-4.5	-3.4
C=CNC(=O)O + C=CC=C (1,3-butadiene) ⇌ O=C(O)NC1CC=CCC1	-37.7	-23.2
C=CNC(=O)O + Cl (hydrogen chloride) ⇌ O=C(O)NCCCl	-12.0	-1.5
C=CNC(=O)O + CN (methylamine) ⇌ C=CNC(=O)NC + O (water)	-3.7	-3.2
C=CNC(=O)O + BrBr (bromine) ⇌ O=C(O)NC(Br)CBr	-25.3	-14.3
CC(=O)CNC(=O)O + CN (methylamine) ⇌ CNC(=O)NCC(C)=O + O (water)	-4.1	-3.2
CC(=O)CNC(=O)O + ClCl (chlorine) ⇌ CC(=O)C(Cl)NC(=O)O + Cl (hydrogen chloride)	-28.6	-27.8
CC(=O)CNC(=O)O + C (methane) ⇌ CC(C)=O (acetone) + CNC(=O)O	4.8	2.2
CC(=O)CNC(=O)O + CO (methanol) ⇌ COC(=O)NCC(C)=O + O (water)	-4.1	-3.0
CC(=O)CNC(=O)O + C (methane) ⇌ CC (ethane) + O=CCNC(=O)O	10.7	10.5
CC(=O)CNC(=O)O + CN (methylamine) ⇌ CN=C(C)CNC(=O)O + O (water)	-1.7	-0.3
CC(=O)CNC(=O)O + C#N (hydrogen cyanide) ⇌ CC(O)(C#N)CNC(=O)O	-10.9	1.7
CC(=O)CNC(=O)O + CO (methanol) ⇌ COC(C)(O)CNC(=O)O	-10.3	4.3
CC(=O)N(F)C(=O)O + C (methane) ⇌ CC (ethane) + O=CN(F)C(=O)O	11.4	10.5
CC(=O)N(F)C(=O)O + ClCl (chlorine) ⇌ O=C(O)N(F)C(=O)CCl + Cl (hydrogen chloride)	-20.8	-20.2
CC(=O)N(F)C(=O)O + O (water) ⇌ CC(=O)O (acetic acid) + O=C(O)NF	-1.7	-3.6
CC(=O)N(F)C(=O)O + CN (methylamine) ⇌ CNC(=O)N(F)C(C)=O + O (water)	-9.2	-8.8
CC(=O)N(F)C(=O)O + CO (methanol) ⇌ COC(=O)N(F)C(C)=O + O (water)	-1.2	-0.4
CC(=O)N(F)C(=O)O + O (water) ⇌ CC(=O)NF + O=C(O)O	-1.7	-2.8
CC(=O)NC(=O)O + O (water) ⇌ CC(N)=O (acetamide) + O=C(O)O	3.1	1.0
CC(=O)NC(=O)O + CO (methanol) ⇌ COC(=O)NC(C)=O + O (water)	-3.0	-2.0
CC(=O)NC(=O)O + ClCl (chlorine) ⇌ O=C(O)NC(=O)CCl + Cl (hydrogen chloride)	-24.6	-23.7
CC(=O)NC(=O)O + CN (methylamine) ⇌ CNC(=O)NC(C)=O + O (water)	-8.6	-8.4
CC(=O)NC(=O)O + O (water) ⇌ CC(=O)O (acetic acid) + NC(=O)O	-1.0	-2.9
CC(=O)NC(=O)O + C (methane) ⇌ CC (ethane) + O=CNC(=O)O	10.4	10.2